# Conformers, computed (gas phase, atoms numbered as in the SMILES, hydrogens last, from a machine-learned potential, ±0.1 kcal/mol)

## CC(=O)N[C@@]1(Cl)[C@@H](CN[C@H]2CNCS2)C[C@H]1OC(=O)c1ncon1

| conformer | shape | relative energy (kcal/mol) |
| --- | --- | --- |
| 1 | C1-C2-N4-C5 179°; C2-N4-C5-Cl6 76°; C5-C7-C8-N9 -70°; C7-C8-N9-C10 -71°; C8-N9-C10-C11 179°; hydrogen bond N4-H···N9 2.10 Å | 0.00 |
| 2 | C1-C2-N4-C5 -180°; C2-N4-C5-Cl6 -71°; C5-C7-C8-N9 156°; C7-C8-N9-C10 -177°; C8-N9-C10-C11 83° | 2.95 |
| 3 | C1-C2-N4-C5 3°; C2-N4-C5-Cl6 71°; C5-C7-C8-N9 -70°; C7-C8-N9-C10 -70°; C8-N9-C10-C11 104°; hydrogen bond N4-H···N9 2.04 Å | 3.09 |
| 4 | C1-C2-N4-C5 -169°; C2-N4-C5-Cl6 60°; C5-C7-C8-N9 180°; C7-C8-N9-C10 -179°; C8-N9-C10-C11 179° | 3.38 |
| 5 | C1-C2-N4-C5 180°; C2-N4-C5-Cl6 -70°; C5-C7-C8-N9 172°; C7-C8-N9-C10 72°; C8-N9-C10-C11 89° | 4.09 |

## C=Cc1nccnc1Cc1coc(CCc2cnsc2)n1

| conformer | shape | relative energy (kcal/mol) |
| --- | --- | --- |
| 1 | C1-C2-C3-N4 1°; N7-C8-C9-C10 106°; C8-C9-C10-C11 -21°; O12-C13-C14-C15 59°; C13-C14-C15-C16 58° | 0.00 |
| 2 | C1-C2-C3-N4 7°; N7-C8-C9-C10 92°; C8-C9-C10-C11 -90°; O12-C13-C14-C15 68°; C13-C14-C15-C16 60° | 0.17 |
| 3 | C1-C2-C3-N4 -3°; N7-C8-C9-C10 -107°; C8-C9-C10-C11 57°; O12-C13-C14-C15 -56°; C13-C14-C15-C16 -56° | 0.52 |
| 4 | C1-C2-C3-N4 -2°; N7-C8-C9-C10 101°; C8-C9-C10-C11 -54°; O12-C13-C14-C15 140°; C13-C14-C15-C16 -68° | 0.65 |
| 5 | C1-C2-C3-N4 -10°; N7-C8-C9-C10 -94°; C8-C9-C10-C11 91°; O12-C13-C14-C15 151°; C13-C14-C15-C16 -66° | 1.50 |

## Nc1ccc(CSC(=O)CC(F)(F)F)cc1

| conformer | shape | relative energy (kcal/mol) |
| --- | --- | --- |
| 1 | H17-N1-C2-C3 -26°; C4-C5-C6-S7 96°; C5-C6-S7-C8 -87°; C6-S7-C8-O9 -1°; S7-C8-C10-C11 109° | 0.00 |
| 2 | H17-N1-C2-C3 -26°; C4-C5-C6-S7 89°; C5-C6-S7-C8 180°; C6-S7-C8-O9 -1°; S7-C8-C10-C11 -111° | 0.59 |
| 3 | H17-N1-C2-C3 156°; C4-C5-C6-S7 90°; C5-C6-S7-C8 -180°; C6-S7-C8-O9 1°; S7-C8-C10-C11 107° | 0.61 |
| 4 | H17-N1-C2-C3 -157°; C4-C5-C6-S7 -90°; C5-C6-S7-C8 -180°; C6-S7-C8-O9 0°; S7-C8-C10-C11 180° | 1.01 |

## COC(=O)CC(=O)O[C@@H](C)CB(O)O

| conformer | shape | relative energy (kcal/mol) |
| --- | --- | --- |
| 1 | C1-O2-C3-O4 1°; O2-C3-C5-C6 -161°; C3-C5-C6-O7 91°; C5-C6-O8-C9 176°; C6-O8-C9-C10 156°; hydrogen bond O13-H···O4 1.88 Å | 0.00 |
| 2 | C1-O2-C3-O4 1°; O2-C3-C5-C6 124°; C3-C5-C6-O7 138°; C5-C6-O8-C9 179°; C6-O8-C9-C10 84° | 5.07 |
| 3 | C1-O2-C3-O4 1°; O2-C3-C5-C6 42°; C3-C5-C6-O7 -121°; C5-C6-O8-C9 -176°; C6-O8-C9-C10 81° | 5.49 |
| 4 | C1-O2-C3-O4 -4°; O2-C3-C5-C6 -74°; C3-C5-C6-O7 148°; C5-C6-O8-C9 -179°; C6-O8-C9-C10 81° | 6.57 |

## O/N=C\c1cc(Br)[nH]n1

| conformer | shape | relative energy (kcal/mol) |
| --- | --- | --- |
| 1 | H10-O1-N2-C3 -180°; N2-C3-C4-C5 0° | 0.00 |
| 2 | H10-O1-N2-C3 0°; N2-C3-C4-C5 -180°; hydrogen bond O1-H···N9 1.82 Å | 2.39 |
| 3 | H10-O1-N2-C3 -180°; N2-C3-C4-C5 180° | 4.71 |

## COc1ccc2ccnnc2c1

| conformer | shape | relative energy (kcal/mol) |
| --- | --- | --- |
| 1 | C1-O2-C3-C4 180° | 0.00 |
| 2 | C1-O2-C3-C4 1° | 2.75 |